## Conformers (computed, gas phase, atoms numbered as in the SMILES, hydrogens last, machine-learned potential, ±0.1 kcal/mol)

### COC(=O)[C@H]1C[C@H](NC[C@H]2C[C@H]3CS[C@H](F)[C@H](O)[C@H]3C2)CN1

conformer: shape, relative energy (kcal/mol)
- 1: C1-O2-C3-O4 1°; O2-C3-C5-C6 80°; C6-C7-N8-C9 81°; C7-N8-C9-C10 -180°; N8-C9-C10-C11 62°; hydrogen bond N22-H···O4 2.24 Å, 0.00
- 2: C1-O2-C3-O4 0°; O2-C3-C5-C6 -150°; C6-C7-N8-C9 176°; C7-N8-C9-C10 -177°; N8-C9-C10-C11 63°, 0.79
- 3: C1-O2-C3-O4 1°; O2-C3-C5-C6 69°; C6-C7-N8-C9 -179°; C7-N8-C9-C10 -168°; N8-C9-C10-C11 -58°; hydrogen bond N22-H···O4 2.23 Å, 1.11
- 4: C1-O2-C3-O4 0°; O2-C3-C5-C6 64°; C6-C7-N8-C9 -69°; C7-N8-C9-C10 176°; N8-C9-C10-C11 179°, 1.61
- 5: C1-O2-C3-O4 1°; O2-C3-C5-C6 74°; C6-C7-N8-C9 70°; C7-N8-C9-C10 173°; N8-C9-C10-C11 61°; hydrogen bond N22-H···O4 2.19 Å, 1.88

### COC(=O)[C@H]1C[C@H](NC[C@H]2C[C@H]3CS[C@H](F)[C@@H](O)[C@@H]3C2)CN1

- 1: C1-O2-C3-O4 1°; O2-C3-C5-C6 80°; C6-C7-N8-C9 74°; C7-N8-C9-C10 55°; N8-C9-C10-C11 56°; C11 on C12 equatorial; F16 on C15 equatorial; O18 on C17 equatorial; C20 on C19 equatorial; hydrogen bond N22-H···O4 2.24 Å, 0.00
- 2: C1-O2-C3-O4 0°; O2-C3-C5-C6 -145°; C6-C7-N8-C9 176°; C7-N8-C9-C10 -171°; N8-C9-C10-C11 -64°; C11 on C12 equatorial; F16 on C15 equatorial; O18 on C17 equatorial; C20 on C19 equatorial, 0.00
- 3: C1-O2-C3-O4 1°; O2-C3-C5-C6 -123°; C6-C7-N8-C9 -176°; C7-N8-C9-C10 -57°; N8-C9-C10-C11 178°; C11 on C12 equatorial; F16 on C15 equatorial; O18 on C17 equatorial; C20 on C19 equatorial, 1.62
- 4: C1-O2-C3-O4 1°; O2-C3-C5-C6 71°; C6-C7-N8-C9 62°; C7-N8-C9-C10 179°; N8-C9-C10-C11 62°; hydrogen bond N22-H···O4 2.22 Å, 2.26
- 5: C1-O2-C3-O4 1°; O2-C3-C5-C6 75°; C6-C7-N8-C9 171°; C7-N8-C9-C10 90°; N8-C9-C10-C11 57°; hydrogen bond N22-H···O4 2.20 Å, 3.00

### COC(=O)[C@H]1C[C@H](NC[C@H]2C[C@H]3CS[C@@H](F)[C@@H](O)[C@H]3C2)CN1

- 1: C1-O2-C3-O4 -3°; O2-C3-C5-C6 149°; C6-C7-N8-C9 170°; C7-N8-C9-C10 -171°; N8-C9-C10-C11 69°; C11 on C12 equatorial; F16 on C15 axial; O18 on C17 equatorial; C20 on C19 axial, 0.00
- 2: C1-O2-C3-O4 0°; O2-C3-C5-C6 -145°; C6-C7-N8-C9 67°; C7-N8-C9-C10 -179°; N8-C9-C10-C11 65°, 0.80
- 3: C1-O2-C3-O4 0°; O2-C3-C5-C6 -148°; C6-C7-N8-C9 66°; C7-N8-C9-C10 178°; N8-C9-C10-C11 65°, 0.81
- 4: C1-O2-C3-O4 0°; O2-C3-C5-C6 -142°; C6-C7-N8-C9 68°; C7-N8-C9-C10 -179°; N8-C9-C10-C11 -53°, 2.07
- 5: C1-O2-C3-O4 0°; O2-C3-C5-C6 -147°; C6-C7-N8-C9 64°; C7-N8-C9-C10 92°; N8-C9-C10-C11 175°, 2.36

### CP(C)[C@H]1C[C@H]1C#N

- 1: C1-P2-C4-C5 -157°, 0.00
- 2: C1-P2-C4-C5 -27°, 1.47
- 3: C1-P2-C4-C5 -10°, 1.72

### C[C@H]1[C@@](C)(Cl)N[C@@]1(SC(F)(F)F)S(=O)(=O)N[Si](C)(C)C

- 1: N6-C7-S8-C9 -165°; C7-S8-C9-F10 -92°; N6-C7-S13-O14 47°; C7-S13-N16-Si17 116°; S13-N16-Si17-C18 178°, 0.00
- 2: N6-C7-S8-C9 55°; C7-S8-C9-F10 99°; N6-C7-S13-O14 39°; C7-S13-N16-Si17 108°; S13-N16-Si17-C18 -177°, 1.23
- 3: N6-C7-S8-C9 -160°; C7-S8-C9-F10 -97°; N6-C7-S13-O14 58°; C7-S13-N16-Si17 -120°; S13-N16-Si17-C18 73°, 3.36

### OCN1CC[C@H]2CCCC[C@]2(CO[C@@H]2CCC[C@H](B(O)O)CC2)C1

- 1: H25-O1-C2-N3 -53°; O1-C2-N3-C4 -69°; C10-C11-C12-O13 66°; C11-C12-O13-C14 178°; C12-O13-C14-C15 -169°; C2 on N3 equatorial; C7 on C6 equatorial; C10 on C11 equatorial; C12 on C11 axial; C5 on C6 equatorial; C12 on C11 axial; C24 on C11 equatorial, 0.00
- 2: H25-O1-C2-N3 178°; O1-C2-N3-C4 64°; C10-C11-C12-O13 -57°; C11-C12-O13-C14 179°; C12-O13-C14-C15 -83°; C2 on N3 equatorial; C7 on C6 equatorial; C10 on C11 equatorial; C12 on C11 axial; C5 on C6 equatorial; C12 on C11 axial; C24 on C11 equatorial, 0.57
- 3: H25-O1-C2-N3 173°; O1-C2-N3-C4 64°; C10-C11-C12-O13 -55°; C11-C12-O13-C14 -158°; C12-O13-C14-C15 -153°; C2 on N3 equatorial; C7 on C6 equatorial; C10 on C11 equatorial; C12 on C11 axial; C5 on C6 equatorial; C12 on C11 axial; C24 on C11 equatorial, 0.73
- 4: H25-O1-C2-N3 178°; O1-C2-N3-C4 64°; C10-C11-C12-O13 -54°; C11-C12-O13-C14 -161°; C12-O13-C14-C15 -160°; C2 on N3 equatorial; C7 on C6 equatorial; C10 on C11 equatorial; C12 on C11 axial; C5 on C6 equatorial; C12 on C11 axial; C24 on C11 equatorial, 2.54
- 5: H25-O1-C2-N3 44°; O1-C2-N3-C4 -167°; C10-C11-C12-O13 -60°; C11-C12-O13-C14 171°; C12-O13-C14-C15 53°; C2 on N3 equatorial; C7 on C6 equatorial; C10 on C11 equatorial; C12 on C11 axial; C5 on C6 equatorial; C12 on C11 axial; C24 on C11 equatorial, 4.24